Electron affinities of radicals, calculated (gas phase, 298.15 K, ±1.9 kJ/mol)

radical,anion,electron affinity (kJ/mol)
[O]C1COC([N+](=O)[O-])C1,O=[N+]([O-])C1CC([O-])CO1,263
[O]CCCCC[N+](=O)[O-],O=[N+]([O-])CCCCC[O-],235
C=CC([O])C(O)CSC,C=CC([O-])C(O)CSC,255
C=CC(O)C([O])CSC,C=CC(O)C([O-])CSC,284
C[N]c1cn[nH]c1C,C[N-]c1cn[nH]c1C,93
CNC1=C(C)[N]N=C1,CNc1cn[n-]c1C,195
[CH2]C(=O)OC=CBr,[CH2-]C(=O)OC=CBr,231
C=C[C](F)S(C)=O,C=C[C-](F)S(C)=O,164
[CH2]S(=O)C(F)C=C,C=CC(F)S([CH2-])=O,200
[O]C(=O)CC(O)CO,O=C([O-])CC(O)CO,394
O=C(O)[CH]C(O)CO,O=C(O)[CH-]C(O)CO,233